**Calculated torsional energies of Oc1cc(-c2ccc(F)cc2)n[nH]1 (gas phase, the rest relaxed at each angle, atoms numbered as in the SMILES, hydrogens last, from a machine-learned potential, ±0.1 kcal/mol)**

| C3-C4-C5-C6 angle (degrees) | torsional energy (kcal/mol) |
| --- | --- |
| 0 | 0.0 |
| 30 | 0.3 |
| 60 | 2.1 |
| 90 | 3.7 |
| 120 | 2.1 |
| 150 | 0.3 |
| 180 | 0.0 |
| 210 | 0.3 |
| 240 | 2.1 |
| 270 | 3.7 |
| 300 | 2.1 |
| 330 | 0.3 |